Enthalpies of homolysis, calculated (gas phase, 298.15 K, ±2 kJ/mol):

CC(=O)Sc1nnn[nH]1

bond: radicals formed, enthalpy of homolysis (kJ/mol)
- C-C: [CH3] (methyl radical) + O=[C]Sc1nnn[nH]1, 367
- C-S: C[C]=O (acetyl radical) + [S]c1nnn[nH]1, 298
- C-S: CC(=O)[S] + [c]1nnn[nH]1, 408
- C-H: [CH2]C(=O)Sc1nnn[nH]1 + [H] (hydrogen atom), 406
- N-H: CC(=O)SC1=NN=N[N]1 + [H] (hydrogen atom), 458

Cc1ccc(CC(=O)CO)cc1

- C-C: [CH3] (methyl radical) + O=C(CO)Cc1cc[c]cc1, 434
- C-C: Cc1cc[c]cc1 + [CH2]C(=O)CO, 407
- C-C: [CH2]c1ccc(C)cc1 + O=[C]CO, 311
- C-C: Cc1ccc(C[C]=O)cc1 + [CH2]O, 347
- C-O: [CH2]C(=O)Cc1ccc(C)cc1 + [OH] (hydroxyl radical), 377
- C-H: [CH2]c1ccc(CC(=O)CO)cc1 + [H] (hydrogen atom), 375
- C-H: Cc1[c]cc(CC(=O)CO)cc1 + [H] (hydrogen atom), 472
- C-H: Cc1c[c]c(CC(=O)CO)cc1 + [H] (hydrogen atom), 471
- C-H: Cc1ccc([CH]C(=O)CO)cc1 + [H] (hydrogen atom), 345
- C-H: Cc1ccc(CC(=O)[CH]O)cc1 + [H] (hydrogen atom), 339
- O-H: Cc1ccc(CC(=O)C[O])cc1 + [H] (hydrogen atom), 448

CN(C)c1cc(C(=O)O)on1

- C-N: [CH3] (methyl radical) + C[N]c1cc(C(=O)O)on1, 318
- C-N: C[N]C + O=C(O)c1c[c]no1, 435
- C-C: CN(C)c1c[c]on1 + O=[C]O, 453
- C-O: CN(C)c1cc([C]=O)on1 + [OH] (hydroxyl radical), 458
- C-H: [CH2]N(C)c1cc(C(=O)O)on1 + [H] (hydrogen atom), 386
- C-H: CN(C)c1[c]c(C(=O)O)on1 + [H] (hydrogen atom), 508
- O-H: CN(C)c1cc(C([O])=O)on1 + [H] (hydrogen atom), 465

CC(=O)CC(=O)CCC=O

- C-C: [CH3] (methyl radical) + O=[C]CC(=O)CCC=O, 359
- C-C: C[C]=O (acetyl radical) + [CH2]C(=O)CCC=O, 328
- C-C: [CH2]C(C)=O + O=[C]CCC=O, 334
- C-C: CC(=O)C[C]=O + [CH2]CC=O, 364
- C-C: [CH2]C(=O)CC(C)=O + [CH2]C=O, 333
- C-C: [CH2]CC(=O)CC(C)=O + [CH]=O (formyl radical), 359
- C-H: [CH2]C(=O)CC(=O)CCC=O + [H] (hydrogen atom), 404
- C-H: CC(=O)[CH]C(=O)CCC=O + [H] (hydrogen atom), 389
- C-H: CC(=O)CC(=O)[CH]CC=O + [H] (hydrogen atom), 395
- C-H: CC(=O)CC(=O)C[CH]C=O + [H] (hydrogen atom), 387
- C-H: CC(=O)CC(=O)CC[C]=O + [H] (hydrogen atom), 379

C=CC[SiH2]OCP(C)C

- C-C: [CH]=C (vinyl radical) + [CH2][SiH2]OCP(C)C, 414
- C-Si: [CH2]C=C (allyl radical) + CP(C)CO[SiH2], 317
- O-Si: C=CC[SiH2] + CP(C)C[O], 453
- C-O: C=CC[SiH2][O] + [CH2]P(C)C, 376
- C-P: [CH2]O[SiH2]CC=C + C[P]C, 290
- C-P: C=CC[SiH2]OC[P]C + [CH3] (methyl radical), 316
- C-H: [CH]=CC[SiH2]OCP(C)C + [H] (hydrogen atom), 465
- C-H: C=[C]C[SiH2]OCP(C)C + [H] (hydrogen atom), 449
- C-H: C=C[CH][SiH2]OCP(C)C + [H] (hydrogen atom), 359
- Si-H: C=CC[SiH]OCP(C)C + [H] (hydrogen atom), 389
- C-H: C=CC[SiH2]O[CH]P(C)C + [H] (hydrogen atom), 389
- C-H: [CH2]P(C)CO[SiH2]CC=C + [H] (hydrogen atom), 412

CCc1cccc(NC(=O)CC(C)C)c1

- C-C: [CH3] (methyl radical) + [CH2]c1cccc(NC(=O)CC(C)C)c1, 325
- C-C: [CH2]C (ethyl radical) + CC(C)CC(=O)Nc1c[c]ccc1, 428
- C-N: CCc1c[c]ccc1 + CC(C)CC([NH])=O, 461
- C-N: CCc1cccc([NH])c1 + CC(C)C[C]=O, 349
- C-C: CCc1cccc(N[C]=O)c1 + [CH2]C(C)C, 368
- C-C: [CH2]C(=O)Nc1cccc(CC)c1 + C[CH]C (isopropyl radical), 354
- C-C: C[CH]CC(=O)Nc1cccc(CC)c1 + [CH3] (methyl radical), 373
- C-H: [CH2]Cc1cccc(NC(=O)CC(C)C)c1 + [H] (hydrogen atom), 426
- C-H: C[CH]c1cccc(NC(=O)CC(C)C)c1 + [H] (hydrogen atom), 367
- C-H: CCc1[c]ccc(NC(=O)CC(C)C)c1 + [H] (hydrogen atom), 474
- C-H: CCc1c[c]cc(NC(=O)CC(C)C)c1 + [H] (hydrogen atom), 471
- C-H: CCc1cc[c]c(NC(=O)CC(C)C)c1 + [H] (hydrogen atom), 474
- N-H: CCc1cccc([N]C(=O)CC(C)C)c1 + [H] (hydrogen atom), 403
- C-H: CCc1cccc(NC(=O)[CH]C(C)C)c1 + [H] (hydrogen atom), 393
- C-H: CCc1cccc(NC(=O)C[C](C)C)c1 + [H] (hydrogen atom), 406
- C-H: [CH2]C(C)CC(=O)Nc1cccc(CC)c1 + [H] (hydrogen atom), 426
- C-H: CCc1[c]c(NC(=O)CC(C)C)ccc1 + [H] (hydrogen atom), 473

N#CC1CCCCC1O

- C-C: [C]#N + OC1[CH]CCCC1, 508
- C-O: N#CC1[CH]CCCC1 + [OH] (hydroxyl radical), 408
- C-H: N#C[C]1CCCCC1O + [H] (hydrogen atom), 387
- C-H: N#CC1[CH]CCCC1O + [H] (hydrogen atom), 420
- C-H: N#CC1C[CH]CCC1O + [H] (hydrogen atom), 415
- C-H: N#CC1CC[CH]CC1O + [H] (hydrogen atom), 415
- C-H: N#CC1CCC[CH]C1O + [H] (hydrogen atom), 419
- C-H: N#CC1CCCC[C]1O + [H] (hydrogen atom), 400
- O-H: N#CC1CCCCC1[O] + [H] (hydrogen atom), 448

CC(CC(N)=O)CC(F)(F)F

- C-C: [CH3] (methyl radical) + NC(=O)C[CH]CC(F)(F)F, 372
- C-C: C[CH]CC(F)(F)F + [CH2]C(N)=O, 354
- C-C: [CH2]C(C)CC(F)(F)F + N[C]=O, 368
- C-N: CC(C[C]=O)CC(F)(F)F + [NH2] (amino radical), 414
- C-C: C[CH]CC(N)=O + [CH2]C(F)(F)F, 380
- C-C: [CH2]C(C)CC(N)=O + F[C](F)F, 423
- C-F: CC(C[C](F)F)CC(N)=O + [F] (fluorine atom), 532
- C-H: [CH2]C(CC(N)=O)CC(F)(F)F + [H] (hydrogen atom), 427
- C-H: C[C](CC(N)=O)CC(F)(F)F + [H] (hydrogen atom), 405
- C-H: CC([CH]C(N)=O)CC(F)(F)F + [H] (hydrogen atom), 397
- N-H: CC(CC([NH])=O)CC(F)(F)F + [H] (hydrogen atom), 470
- C-H: CC([CH]C(F)(F)F)CC(N)=O + [H] (hydrogen atom), 426